Conformers (calculated, isolated molecules, atoms numbered as in the SMILES, hydrogens last, ±0.1 kcal/mol)

CS[C@@H]1CC[C@@H]2C[C@H](C#N)N([Si](C)(C)C)[C@H]2C1:

| conformer | shape | energy above the lowest (kcal/mol) |
| --- | --- | --- |
| 1 | C1-S2-C3-C4 -73°; C8-N11-Si12-C13 -95°; S2 on C3 axial; C7 on C6 equatorial; N11 on C16 equatorial | 0.00 |
| 2 | C1-S2-C3-C4 -168°; C8-N11-Si12-C13 26°; S2 on C3 axial; C7 on C6 equatorial; N11 on C16 equatorial | 0.07 |

CO[C@@]12CC[C@@H](NC(C)=O)CC[C@@]13CCCC[C@@H]3N2:

| conformer | shape | energy above the lowest (kcal/mol) |
| --- | --- | --- |
| 1 | C1-O2-C3-C4 60°; C5-C6-N7-C8 -153°; C6-N7-C8-C9 -177°; C12 on C13 axial; C3 on C13 equatorial; N19 on C18 equatorial | 0.00 |
| 2 | C1-O2-C3-C4 68°; C5-C6-N7-C8 -78°; C6-N7-C8-C9 179°; C12 on C13 axial; C3 on C13 equatorial; N19 on C18 equatorial | 1.10 |
| 3 | C1-O2-C3-C4 61°; C5-C6-N7-C8 -147°; C6-N7-C8-C9 12°; C12 on C13 axial; C3 on C13 equatorial; N19 on C18 equatorial | 2.42 |
| 4 | C1-O2-C3-C4 60°; C5-C6-N7-C8 -79°; C6-N7-C8-C9 -180° | 2.89 |
| 5 | C1-O2-C3-C4 68°; C5-C6-N7-C8 64°; C6-N7-C8-C9 179°; C12 on C13 axial; C3 on C13 equatorial; N19 on C18 equatorial | 3.12 |

CO[C@@]12CC[C@@H](NC(C)=O)CC[C@]13CCCC[C@@H]3N2:

| conformer | shape | energy above the lowest (kcal/mol) |
| --- | --- | --- |
| 1 | C1-O2-C3-C4 63°; C5-C6-N7-C8 -77°; C6-N7-C8-C9 177° | 0.00 |
| 2 | C1-O2-C3-C4 63°; C5-C6-N7-C8 -157°; C6-N7-C8-C9 -175° | 0.11 |
| 3 | C1-O2-C3-C4 63°; C5-C6-N7-C8 -156°; C6-N7-C8-C9 -176° | 0.42 |
| 4 | C1-O2-C3-C4 71°; C5-C6-N7-C8 -114°; C6-N7-C8-C9 -177°; hydrogen bond N7-H···O2 1.93 Å | 2.38 |
| 5 | C1-O2-C3-C4 71°; C5-C6-N7-C8 -96°; C6-N7-C8-C9 176°; hydrogen bond N7-H···O2 1.94 Å | 2.71 |

CO[C@@]12CC[C@H](NC(C)=O)CC[C@@]13CCCC[C@H]3N2:

| conformer | shape | energy above the lowest (kcal/mol) |
| --- | --- | --- |
| 1 | C1-O2-C3-C4 83°; C5-C6-N7-C8 -63°; C6-N7-C8-C9 178° | 0.00 |
| 2 | C1-O2-C3-C4 -64°; C5-C6-N7-C8 153°; C6-N7-C8-C9 180° | 0.60 |
| 3 | C1-O2-C3-C4 67°; C5-C6-N7-C8 82°; C6-N7-C8-C9 180° | 0.74 |
| 4 | C1-O2-C3-C4 57°; C5-C6-N7-C8 154°; C6-N7-C8-C9 -176° | 0.94 |
| 5 | C1-O2-C3-C4 -46°; C5-C6-N7-C8 156°; C6-N7-C8-C9 176° | 1.07 |

O=C(COS(=O)(=O)O)NCc1ccccc1:

| conformer | shape | energy above the lowest (kcal/mol) |
| --- | --- | --- |
| 1 | O1-C2-C3-O4 -14°; C2-C3-O4-S5 -60°; C3-O4-S5-O6 -147°; O4-S5-O8-H19 -51°; O1-C2-N9-C10 8°; hydrogen bond O8-H···O1 1.69 Å | 0.00 |
| 2 | O1-C2-C3-O4 30°; C2-C3-O4-S5 -82°; C3-O4-S5-O6 -155°; O4-S5-O8-H19 -48°; O1-C2-N9-C10 -1°; hydrogen bond O8-H···O1 1.64 Å | 0.39 |
| 3 | O1-C2-C3-O4 -27°; C2-C3-O4-S5 80°; C3-O4-S5-O6 154°; O4-S5-O8-H19 48°; O1-C2-N9-C10 -3°; hydrogen bond O8-H···O1 1.64 Å | 0.69 |
| 4 | O1-C2-C3-O4 -22°; C2-C3-O4-S5 79°; C3-O4-S5-O6 153°; O4-S5-O8-H19 48°; O1-C2-N9-C10 -3°; hydrogen bond O8-H···O1 1.64 Å | 0.69 |
| 5 | O1-C2-C3-O4 7°; C2-C3-O4-S5 -72°; C3-O4-S5-O6 -149°; O4-S5-O8-H19 -49°; O1-C2-N9-C10 -178°; hydrogen bond O8-H···O1 1.66 Å | 2.39 |

C1CC[C@@H]2CCN[C@@H]2COC1:

| conformer | shape | energy above the lowest (kcal/mol) |
| --- | --- | --- |
| 1 | differs in other angles | 0.00 |
| 2 | differs in other angles | 0.62 |
| 3 | differs in other angles | 1.16 |
| 4 | differs in other angles | 1.41 |